Geometry, computed (isolated molecules, Å, at the energy minimum)

C=C[C@H]1CC[C@H](N(C)C)C1, C9H17N

Rotational constants (GHz): 3.028, 0.690, 0.594

27
C9H17N
C -3.147 -2.364 -1.214
C -2.442 -1.234 -1.183
C -1.022 -1.123 -0.739
C -0.069 -0.606 -1.823
C 1.137 -0.134 -1.022
C 0.501 0.629 0.143
N 1.356 0.720 1.320
C 2.642 1.311 0.990
C 0.715 1.528 2.346
C -0.814 -0.131 0.431
H -2.710 -3.304 -0.900
H -4.172 -2.381 -1.552
H -2.912 -0.308 -1.503
H -0.676 -2.112 -0.428
H 0.165 -1.362 -2.571
H -0.528 0.243 -2.339
H 1.681 -0.995 -0.624
H 1.829 0.472 -1.604
H 0.257 1.647 -0.212
H 2.536 2.312 0.540
H 3.234 1.409 1.899
H 3.186 0.676 0.296
H -0.240 1.093 2.630
H 1.351 1.563 3.229
H 0.537 2.560 2.005
H -0.736 -0.666 1.376
H -1.659 0.554 0.508

C=C[C@H]1CC[C@@H](O)C1, C7H12O

Rotational constants (GHz): 4.335, 1.257, 1.139

20
C7H12O
C -3.046 0.523 0.571
C -1.822 0.030 0.754
C -0.652 0.300 -0.132
C 0.525 0.978 0.582
C 1.695 0.682 -0.350
C 1.495 -0.792 -0.698
O 1.991 -1.637 0.342
C -0.027 -0.983 -0.731
H -3.268 1.171 -0.267
H -3.855 0.293 1.249
H -1.630 -0.621 1.602
H -0.976 0.952 -0.948
H 0.352 2.039 0.753
H 0.694 0.499 1.549
H 1.606 1.283 -1.258
H 2.676 0.873 0.086
H 1.968 -1.064 -1.644
H 2.939 -1.504 0.406
H -0.271 -1.857 -0.128
H -0.393 -1.166 -1.739